Relaxed molecules: calculated positions (Å); atoms in no particular order

C1: at (-0.414, -3.801, 0.199)
C2: at (-0.525, 2.145, -0.604)
C3: at (-1.982, -0.122, 1.763)
H4: at (-0.230, 3.062, -0.080)
C5: at (1.899, -1.078, 0.112)
C6: at (-0.274, 0.961, 0.299)
H7: at (0.902, -0.630, 1.950)
H8: at (-0.374, 0.045, -0.292)
O9: at (1.056, 1.083, 0.785)
H10: at (-1.596, 2.208, -0.835)
H11: at (1.523, -2.872, -0.950)
H12: at (0.237, -4.623, -0.102)
H13: at (-1.089, -4.142, 0.978)
H14: at (2.500, 0.114, 1.782)
H15: at (0.717, 2.943, -3.496)
H16: at (-0.993, -3.466, -0.664)
C17: at (0.112, 3.124, -2.612)
H18: at (-0.925, 3.298, -2.915)
O19: at (0.221, 1.991, -1.787)
H20: at (-2.657, -0.109, 2.606)
H21: at (0.480, 4.020, -2.102)
H22: at (-1.917, -1.036, 1.187)
C23: at (1.590, -0.154, 1.247)
H24: at (-1.289, 1.841, 2.045)
C25: at (1.286, -2.241, -0.099)
C26: at (-1.241, 0.938, 1.445)
H27: at (2.643, -0.768, -0.609)
O28: at (0.339, -2.733, 0.748)

Bonds of each atom but hydrogen, with their lengths:
C1: H12 1.091, H13 1.086, H16 1.092, O28 1.417
C2: H4 1.097, C6 1.510, H10 1.097, O19 1.407
C3: H20 1.080, H22 1.082, C26 1.332
C5: C23 1.496, C25 1.331, H27 1.081
C6: C2 1.510, H8 1.095, O9 1.421, C26 1.500
O9: C6 1.421, C23 1.424
C17: H15 1.086, H18 1.094, O19 1.406, H21 1.095
O19: C2 1.407, C17 1.406
C23: C5 1.496, H7 1.093, O9 1.424, H14 1.089
C25: C5 1.331, H11 1.086, O28 1.362
C26: C3 1.332, C6 1.500, H24 1.085
O28: C1 1.417, C25 1.362

Double bonds: C3=C26, C5=C25

SMILES: C=C[C@@H](COC)OC/C=C\OC

Atoms in the order of the SMILES: C3, C26, C6, C2, O19, C17, O9, C23, C5, C25, O28, C1

S1: at (2.000, -0.310, -3.271)
H2: at (-1.103, -1.633, -2.047)
H3: at (-2.171, -0.134, -0.463)
C4: at (-0.084, 0.556, 2.118)
H5: at (0.551, -2.208, -1.783)
H6: at (-0.798, 1.822, 3.533)
H7: at (1.985, -0.016, 2.190)
H8: at (-2.162, 0.950, 1.741)
S9: at (-0.796, 0.726, -3.380)
C10: at (-1.252, 0.507, 1.356)
N11: at (-0.090, 1.120, 3.394)
C12: at (0.444, -0.357, -2.805)
H13: at (0.810, 1.442, 3.708)
C14: at (1.074, -0.035, 1.607)
C15: at (-1.255, -0.111, 0.113)
C16: at (-0.102, -0.697, -0.402)
C17: at (1.063, -0.647, 0.362)
C18: at (-0.091, -1.329, -1.773)
H19: at (0.008, 1.448, -4.170)
H20: at (1.972, -1.088, -0.024)

Bonds of each atom but hydrogen, with their lengths:
S1: C12 1.625
C4: C10 1.395, N11 1.395, C14 1.397
S9: C12 1.744, H19 1.339
C10: C4 1.395, H8 1.083, C15 1.388
N11: C4 1.395, H6 1.007, H13 1.006
C12: S1 1.625, S9 1.744, C18 1.515
C14: C4 1.397, H7 1.082, C17 1.387
C15: H3 1.082, C10 1.388, C16 1.392
C16: C15 1.392, C17 1.394, C18 1.510
C17: C14 1.387, C16 1.394, H20 1.082
C18: H2 1.092, H5 1.089, C12 1.515, C16 1.510

Double bond: S1=C12
Aromatic bonds: C4:C10, C4:C14, C10:C15, C14:C17, C15:C16, C16:C17

SMILES: Nc1ccc(CC(=S)S)cc1

Atoms in the order of the SMILES: N11, C4, C14, C17, C16, C18, C12, S1, S9, C15, C10

H1: at (0.453, 0.664, 4.011)
H2: at (-2.736, 2.751, -1.708)
C3: at (-0.070, 0.830, -0.414)
C4: at (-2.224, 2.183, -0.944)
H5: at (3.494, -2.154, -0.636)
H6: at (2.484, 0.047, -0.114)
C7: at (-0.258, -1.539, -1.305)
O8: at (1.398, 1.693, 1.789)
H9: at (-1.391, 0.369, 1.161)
C10: at (0.283, 1.236, 1.978)
O11: at (-2.505, 0.773, -0.960)
H12: at (-0.310, -3.566, -2.002)
H13: at (-2.183, 2.622, 0.044)
C14: at (1.881, -0.746, -0.537)
H15: at (-1.202, 0.492, 3.386)
N16: at (-0.531, 0.848, 0.960)
H17: at (2.094, -3.966, -1.574)
H18: at (-0.534, 2.094, 3.740)
H19: at (-1.311, -1.373, -1.492)
C20: at (-1.197, 1.225, -1.335)
H21: at (0.715, 1.585, -0.480)
H22: at (-0.980, 1.109, -2.390)
C23: at (2.443, -1.984, -0.823)
C24: at (1.656, -3.003, -1.351)
C25: at (0.527, -0.514, -0.778)
C26: at (-0.301, 1.100, 3.363)
C27: at (0.306, -2.778, -1.591)

Bonds of each atom but hydrogen, with their lengths:
C3: N16 1.449, C20 1.508, H21 1.091, C25 1.515
C4: H2 1.081, O11 1.438, H13 1.082, C20 1.458
C7: H19 1.082, C25 1.394, C27 1.391
O8: C10 1.220
C10: O8 1.220, N16 1.360, C26 1.509
O11: C4 1.438, C20 1.434
C14: H6 1.082, C23 1.389, C25 1.395
N16: C3 1.449, H9 1.005, C10 1.360
C20: C3 1.508, C4 1.458, O11 1.434, H22 1.083
C23: H5 1.081, C14 1.389, C24 1.392
C24: H17 1.081, C23 1.392, C27 1.390
C25: C3 1.515, C7 1.394, C14 1.395
C26: H1 1.086, C10 1.509, H15 1.087, H18 1.088
C27: C7 1.391, H12 1.081, C24 1.390

Double bond: O8=C10
Aromatic bonds: C7:C25, C7:C27, C14:C23, C14:C25, C23:C24, C24:C27

SMILES: CC(=O)N[C@@H](c1ccccc1)[C@@H]1CO1

Atoms in the order of the SMILES: C26, C10, O8, N16, C3, C25, C7, C27, C24, C23, C14, C20, C4, O11